## Conformers (calculated, isolated molecules, atoms numbered as in the SMILES, hydrogens last, ±0.1 kcal/mol)

### C=C/C=C\COC

conformer  shape                                                   energy above the lowest (kcal/mol)
1          C1-C2-C3-C4 179°; C3-C4-C5-O6 121°; C4-C5-O6-C7 -71°    0.00
2          C1-C2-C3-C4 179°; C3-C4-C5-O6 133°; C4-C5-O6-C7 177°    0.31
3          C1-C2-C3-C4 -179°; C3-C4-C5-O6 34°; C4-C5-O6-C7 67°     0.90
4          C1-C2-C3-C4 -179°; C3-C4-C5-O6 -1°; C4-C5-O6-C7 -180°   1.21
5          C1-C2-C3-C4 -179°; C3-C4-C5-O6 -133°; C4-C5-O6-C7 -79°  1.69

17
C=C/C=C\COC conformer 1, 0.00 kcal/mol
C -2.0888 2.1606 -0.3009
C -1.0992 1.2726 -0.4568
C -1.3121 -0.1623 -0.3497
C -0.3877 -1.1237 -0.4990
C 1.0657 -0.9347 -0.8071
O 1.8942 -1.4987 0.1950
C 1.8554 -0.7530 1.3927
H -1.9116 3.2227 -0.3787
H -3.0998 1.8359 -0.0926
H -0.1004 1.6323 -0.6663
H -2.3296 -0.4643 -0.1255
H -0.6930 -2.1558 -0.3732
H 1.3196 -1.4636 -1.7252
H 1.3160 0.1209 -0.9461
H 2.2071 0.2703 1.2261
H 2.5175 -1.2477 2.0969
H 0.8468 -0.7116 1.8104

17
C=C/C=C\COC conformer 2, 0.31 kcal/mol
C 0.2284 -2.7778 -2.0122
C 0.1653 -1.6439 -1.3033
C 0.7988 -1.4911 -0.0034
C 0.8063 -0.3861 0.7560
C 0.1865 0.9268 0.4168
O -0.5379 1.3755 1.5443
C -1.1067 2.6429 1.3166
H 0.7701 -3.6380 -1.6415
H -0.2576 -2.8696 -2.9719
H -0.3824 -0.8033 -1.7091
H 1.3109 -2.3692 0.3728
H 1.3113 -0.4124 1.7134
H -0.4765 0.8549 -0.4506
H 0.9691 1.6583 0.1718
H -1.8002 2.6198 0.4700
H -1.6499 2.9201 2.2151
H -0.3354 3.3930 1.1151

17
C=C/C=C\COC conformer 3, 0.90 kcal/mol
C -2.4727 -0.7142 1.2575
C -1.2021 -0.5719 0.8579
C -0.4347 0.6325 1.1383
C 0.8303 0.8854 0.7688
C 1.7522 -0.0103 -0.0186
O 1.1341 -0.8129 -1.0017
C 0.6080 -0.0484 -2.0654
H -3.0304 -1.6157 1.0519
H -2.9798 0.0728 1.8009
H -0.7110 -1.3649 0.3117
H -0.9526 1.3950 1.7106
H 1.2641 1.8289 1.0787
H 2.5255 0.6102 -0.4873
H 2.2578 -0.7060 0.6529
H -0.1990 0.6065 -1.7293
H 0.2203 -0.7491 -2.7989
H 1.3899 0.5621 -2.5281

17
C=C/C=C\COC conformer 4, 1.21 kcal/mol
C -1.0629 -2.0105 -2.1796
C -0.5908 -1.1679 -1.2517
C 0.5402 -1.5240 -0.4069
C 1.1233 -0.8086 0.5665
C 0.8138 0.5520 1.0952
O -0.2618 1.1769 0.4414
C -0.5040 2.4564 0.9786
H -0.6162 -2.9852 -2.3288
H -1.9026 -1.7472 -2.8053
H -1.0440 -0.1997 -1.1094
H 0.9600 -2.5060 -0.5997
H 1.9619 -1.2666 1.0797
H 1.7144 1.1771 1.0094
H 0.5967 0.4705 2.1703
H -1.3524 2.8771 0.4474
H -0.7398 2.3968 2.0455
H 0.3643 3.1090 0.8474

### C=C/C=C/O

conformer  shape                                energy above the lowest (kcal/mol)
1          C1-C2-C3-C4 180°; C3-C4-O5-H11 0°    0.00
2          C1-C2-C3-C4 180°; C3-C4-O5-H11 180°  1.06
3          C1-C2-C3-C4 37°; C3-C4-O5-H11 3°     2.97
4          C1-C2-C3-C4 37°; C3-C4-O5-H11 -174°  3.96

11
C=C/C=C/O conformer 1, 0.00 kcal/mol
C 0.9045 1.2167 -1.4887
C 0.8149 0.5269 -0.3451
C -0.3682 -0.1944 0.0809
C -0.4143 -0.8740 1.2332
O -1.4754 -1.5733 1.7101
H 0.0704 1.2703 -2.1760
H 1.8097 1.7377 -1.7602
H 1.6701 0.4917 0.3209
H -1.2389 -0.1708 -0.5667
H 0.4273 -0.9236 1.9089
H -2.2000 -1.5071 1.0828

11
C=C/C=C/O conformer 2, 1.06 kcal/mol
C 0.8805 -0.8348 1.8372
C 0.5549 -0.6911 0.5466
C -0.2576 0.3907 0.0287
C -0.5529 0.4948 -1.2703
O -1.3180 1.5162 -1.7491
H 0.5408 -0.1264 2.5806
H 1.4888 -1.6598 2.1749
H 0.9118 -1.4205 -0.1727
H -0.6357 1.1367 0.7166
H -0.1970 -0.2263 -1.9964
H -1.4157 1.4206 -2.6962

11
C=C/C=C/O conformer 3, 2.97 kcal/mol
C -0.2941 -1.5047 -1.0973
C 0.2262 -1.1744 0.0892
C 0.4651 0.1947 0.5479
C -0.3679 1.2028 0.2715
O -0.2023 2.5020 0.6322
H -0.5256 -0.7526 -1.8393
H -0.4889 -2.5356 -1.3523
H 0.4951 -1.9665 0.7784
H 1.3393 0.3821 1.1627
H -1.2907 1.0561 -0.2706
H 0.6436 2.5962 1.0776

11
C=C/C=C/O conformer 4, 3.96 kcal/mol
C 0.6316 -1.0725 -1.3941
C -0.4639 -0.3528 -1.1273
C -0.8199 0.1821 0.1862
C 0.0928 0.6471 1.0417
O -0.2549 1.0986 2.2813
H 1.3185 -1.3624 -0.6105
H 0.8542 -1.3962 -2.3999
H -1.1544 -0.1404 -1.9355
H -1.8643 0.2305 0.4669
H 1.1446 0.6897 0.7864
H 0.5158 1.4763 2.7048